Effects of one substituent (computed, isolated molecules, 298.15 K, ±0.03 eV):

**Bond dissociation enthalpy**

{"substituent": "methoxymethyl", "molecule": "COCC(O)(C#N)CN(C)C", "product": "COCC(O)(C#N)[CH]N(C)C + [H]", "bond_dissociation_enthalpy_ev": 4.026}
{"substituent": "chloromethyl", "molecule": "CN(C)CC(O)(C#N)CCl", "product": "CN(C)[CH]C(O)(C#N)CCl + [H]", "bond_dissociation_enthalpy_ev": 4.049}
{"substituent": "methylthio", "molecule": "CSC(O)(C#N)CN(C)C", "product": "CSC(O)(C#N)[CH]N(C)C + [H]", "bond_dissociation_enthalpy_ev": 4.072}
{"substituent": "H", "molecule": "CN(C)CC(O)C#N", "product": "CN(C)[CH]C(O)C#N + [H]", "bond_dissociation_enthalpy_ev": 4.084}
{"substituent": "4-methoxyphenyl", "molecule": "COc1ccc(C(O)(C#N)CN(C)C)cc1", "product": "COc1ccc(C(O)(C#N)[CH]N(C)C)cc1 + [H]", "bond_dissociation_enthalpy_ev": 4.086}
{"substituent": "4-fluorophenyl", "molecule": "CN(C)CC(O)(C#N)c1ccc(F)cc1", "product": "CN(C)[CH]C(O)(C#N)c1ccc(F)cc1 + [H]", "bond_dissociation_enthalpy_ev": 4.088}
{"substituent": "2-thienyl", "molecule": "CN(C)CC(O)(C#N)c1cccs1", "product": "CN(C)[CH]C(O)(C#N)c1cccs1 + [H]", "bond_dissociation_enthalpy_ev": 4.089}
{"substituent": "4-chlorophenyl", "molecule": "CN(C)CC(O)(C#N)c1ccc(Cl)cc1", "product": "CN(C)[CH]C(O)(C#N)c1ccc(Cl)cc1 + [H]", "bond_dissociation_enthalpy_ev": 4.128}
{"substituent": "4-aminophenyl", "molecule": "CN(C)CC(O)(C#N)c1ccc(N)cc1", "product": "CN(C)[CH]C(O)(C#N)c1ccc(N)cc1 + [H]", "bond_dissociation_enthalpy_ev": 4.137}

**Deprotonation enthalpy**

{"substituent": "trifluoromethoxy", "molecule": "O=CCSSCOC(F)(F)F", "product": "O=C[CH-]SSCOC(F)(F)F", "deprotonation_enthalpy_ev": 14.559}
{"substituent": "4-pyridyl", "molecule": "O=CCSSCc1ccncc1", "product": "O=C[CH-]SSCc1ccncc1", "deprotonation_enthalpy_ev": 14.671}
{"substituent": "fluoromethyl", "molecule": "O=CCSSCCF", "product": "O=C[CH-]SSCCF", "deprotonation_enthalpy_ev": 14.674}
{"substituent": "benzyl", "molecule": "O=CCSSCCc1ccccc1", "product": "O=C[CH-]SSCCc1ccccc1", "deprotonation_enthalpy_ev": 14.677}
{"substituent": "2-thienyl", "molecule": "O=CCSSCc1cccs1", "product": "O=C[CH-]SSCc1cccs1", "deprotonation_enthalpy_ev": 14.796}
{"substituent": "H", "molecule": "CSSCC=O", "product": "CSS[CH-]C=O", "deprotonation_enthalpy_ev": 14.840}
{"substituent": "vinyl", "molecule": "C=CCSSCC=O", "product": "C=CCSS[CH-]C=O", "deprotonation_enthalpy_ev": 14.892}
{"substituent": "methyl", "molecule": "CCSSCC=O", "product": "CCSS[CH-]C=O", "deprotonation_enthalpy_ev": 14.892}

**Proton affinity**

{"substituent": "cyano", "molecule": "N#CCC(=O)c1cccc(CN)c1", "product": "N#CCC(=[OH+])c1cccc(CN)c1", "proton_affinity_ev": 8.749}
{"substituent": "trifluoromethyl", "molecule": "NCc1cccc(C(=O)CC(F)(F)F)c1", "product": "NCc1cccc(C(=[OH+])CC(F)(F)F)c1", "proton_affinity_ev": 8.756}
{"substituent": "nitro", "molecule": "NCc1cccc(C(=O)C[N+](=O)[O-])c1", "product": "NCc1cccc(C(=[OH+])C[N+](=O)[O-])c1", "proton_affinity_ev": 8.871}
{"substituent": "mercapto", "molecule": "NCc1cccc(C(=O)CS)c1", "product": "NCc1cccc(C(=[OH+])CS)c1", "proton_affinity_ev": 8.996}
{"substituent": "carbamoyl", "molecule": "NCc1cccc(C(=O)CC(N)=O)c1", "product": "NCc1cccc(C(=[OH+])CC(N)=O)c1", "proton_affinity_ev": 9.003}
{"substituent": "bromo", "molecule": "NCc1cccc(C(=O)CBr)c1", "product": "NCc1cccc(C(=[OH+])CBr)c1", "proton_affinity_ev": 9.037}
{"substituent": "acetyl", "molecule": "CC(=O)CC(=O)c1cccc(CN)c1", "product": "CC(=O)CC(=[OH+])c1cccc(CN)c1", "proton_affinity_ev": 9.042}
{"substituent": "fluoro", "molecule": "NCc1cccc(C(=O)CF)c1", "product": "NCc1cccc(C(=[OH+])CF)c1", "proton_affinity_ev": 9.050}
{"substituent": "chloro", "molecule": "NCc1cccc(C(=O)CCl)c1", "product": "NCc1cccc(C(=[OH+])CCl)c1", "proton_affinity_ev": 9.056}
{"substituent": "H", "molecule": "CC(=O)c1cccc(CN)c1", "product": "CC(=[OH+])c1cccc(CN)c1", "proton_affinity_ev": 9.074}
{"substituent": "hydroxymethyl", "molecule": "NCc1cccc(C(=O)CCO)c1", "product": "NCc1cccc(C(=[OH+])CCO)c1", "proton_affinity_ev": 9.087}
{"substituent": "methylsulfonyl", "molecule": "CS(=O)(=O)CC(=O)c1cccc(CN)c1", "product": "CS(=O)(=O)CC(=[OH+])c1cccc(CN)c1", "proton_affinity_ev": 9.100}
{"substituent": "methyl", "molecule": "CCC(=O)c1cccc(CN)c1", "product": "CCC(=[OH+])c1cccc(CN)c1", "proton_affinity_ev": 9.117}
{"substituent": "hydroxy", "molecule": "NCc1cccc(C(=O)CO)c1", "product": "NCc1cccc(C(=[OH+])CO)c1", "proton_affinity_ev": 9.125}
{"substituent": "ethyl", "molecule": "CCCC(=O)c1cccc(CN)c1", "product": "CCCC(=[OH+])c1cccc(CN)c1", "proton_affinity_ev": 9.160}
{"substituent": "ethynyl", "molecule": "C#CCC(=O)c1cccc(CN)c1", "product": "C#CCC(=[OH+])c1cccc(CN)c1", "proton_affinity_ev": 9.226}
{"substituent": "isopropyl", "molecule": "CC(C)CC(=O)c1cccc(CN)c1", "product": "CC(C)CC(=[OH+])c1cccc(CN)c1", "proton_affinity_ev": 9.237}
{"substituent": "acetoxy", "molecule": "CC(=O)OCC(=O)c1cccc(CN)c1", "product": "CC(=O)OCC(=[OH+])c1cccc(CN)c1", "proton_affinity_ev": 9.247}
{"substituent": "vinyl", "molecule": "C=CCC(=O)c1cccc(CN)c1", "product": "C=CCC(=[OH+])c1cccc(CN)c1", "proton_affinity_ev": 9.295}
{"substituent": "formyl", "molecule": "NCc1cccc(C(=O)CC=O)c1", "product": "NCc1cccc(C(=[OH+])CC=O)c1", "proton_affinity_ev": 9.298}
{"substituent": "tert-butyl", "molecule": "CC(C)(C)CC(=O)c1cccc(CN)c1", "product": "CC(C)(C)CC(=[OH+])c1cccc(CN)c1", "proton_affinity_ev": 9.307}
{"substituent": "phenyl", "molecule": "NCc1cccc(C(=O)Cc2ccccc2)c1", "product": "NCc1cccc(C(=[OH+])Cc2ccccc2)c1", "proton_affinity_ev": 9.326}
{"substituent": "benzyl", "molecule": "NCc1cccc(C(=O)CCc2ccccc2)c1", "product": "NCc1cccc(C(=[OH+])CCc2ccccc2)c1", "proton_affinity_ev": 9.327}
{"substituent": "methylthio", "molecule": "CSCC(=O)c1cccc(CN)c1", "product": "CSCC(=[OH+])c1cccc(CN)c1", "proton_affinity_ev": 9.341}
{"substituent": "methoxycarbonyl", "molecule": "COC(=O)CC(=O)c1cccc(CN)c1", "product": "COC(=O)CC(=[OH+])c1cccc(CN)c1", "proton_affinity_ev": 9.363}
{"substituent": "carboxy", "molecule": "NCc1cccc(C(=O)CC(=O)O)c1", "product": "NCc1cccc(C(=[OH+])CC(=O)O)c1", "proton_affinity_ev": 9.364}
{"substituent": "cyclopropyl", "molecule": "NCc1cccc(C(=O)CC2CC2)c1", "product": "NCc1cccc(C(=[OH+])CC2CC2)c1", "proton_affinity_ev": 9.386}
{"substituent": "methoxy", "molecule": "COCC(=O)c1cccc(CN)c1", "product": "COCC(=[OH+])c1cccc(CN)c1", "proton_affinity_ev": 9.444}
{"substituent": "amino", "molecule": "NCC(=O)c1cccc(CN)c1", "product": "NCC(=[OH+])c1cccc(CN)c1", "proton_affinity_ev": 9.606}